Bonds broken and formed, computed (gas phase, 298.15 K, bond dissociation enthalpies in kcal/mol, ±0.5 kcal/mol):

N#Cn1c(F)nnc1S(=O)(=O)NCCC1CCSO1 + ClCl -> N#Cn1c(F)nnc1S(=O)(=O)NC(Cl)CC1CCSO1 + Cl: ΔH -28.5 kcal/mol
  broken: C-H in N#Cn1c(F)nnc1S(=O)(=O)NCCC1CCSO1 94.6, Cl-Cl in ClCl 57.8
  formed: C-Cl in N#Cn1c(F)nnc1S(=O)(=O)NC(Cl)CC1CCSO1 77.9, H-Cl in Cl 103.0

N#CCNC(=O)NCN + S -> NCS + N#CCNC(N)=O: ΔH 2.3 kcal/mol
  broken: C-N in N#CCNC(=O)NCN 89.5, S-H in S 90.9
  formed: C-S in NCS 69.1, N-H in N#CCNC(N)=O 109.0

C=C(C)C(=C)C1CO1 + S -> C=C(C)C(=C)S + C1CO1: ΔH 9.7 kcal/mol
  broken: C-C in C=C(C)C(=C)C1CO1 98.9, S-H in S 90.9
  formed: C-S in C=C(C)C(=C)S 76.2, C-H in C1CO1 103.9